Vibrations, computed (isolated molecules, harmonic):

CO[C@H]1c2nc[nH]c2[C@](CSC)([C@H](C)CO)CO[C@H]1CN, C14H25N3O3S:

Frequencies (harmonic, cm-1): 44, 56, 61, 77, 84, 94, 101, 107, 116, 124, 156, 170, 181, 195, 201, 216, 227, 230, 253, 261, 263, 283, 287, 320, 329, 342, 366, 370, 389, 410, 453, 467, 528, 542, 566, 593, 667, 688, 721, 735, 770, 771, 811, 821, 824, 840, 883, 900, 913, 929, 938, 960, 982, 990, 995, 1023, 1037, 1068, 1071, 1087, 1106, 1112, 1130, 1136, 1143, 1154, 1165, 1184, 1186, 1188, 1218, 1223, 1234, 1238, 1246, 1284, 1294, 1300, 1332, 1340, 1343, 1360, 1369, 1377, 1386, 1393, 1405, 1411, 1415, 1420, 1433, 1446, 1472, 1475, 1481, 1482, 1488, 1496, 1496, 1502, 1510, 1517, 1517, 1519, 1526, 1613, 1649, 2998, 3005, 3008, 3011, 3026, 3032, 3044, 3046, 3047, 3066, 3077, 3084, 3086, 3104, 3114, 3122, 3133, 3137, 3141, 3144, 3259, 3506, 3591, 3667, 3843
Zero-point energy: 248.6 kcal/mol
Entropy at 298.15 K (vibrations below 60 cm^-1 counted as 60): 657.1 J/(mol K)
Rotational constants (GHz): 0.367, 0.243, 0.199

CO[C@H]1c2nc[nH]c2[C@](CSC)([C@@H](C)CO)CO[C@H]1CN, C14H25N3O3S:

Frequencies (harmonic, cm-1): 41, 48, 51, 63, 71, 99, 101, 111, 133, 145, 154, 171, 188, 192, 204, 216, 226, 239, 252, 261, 269, 290, 300, 321, 334, 352, 371, 392, 415, 465, 488, 517, 532, 574, 607, 674, 688, 694, 732, 738, 771, 774, 819, 822, 828, 847, 869, 879, 928, 930, 941, 957, 976, 987, 995, 1002, 1033, 1057, 1072, 1072, 1108, 1113, 1123, 1129, 1140, 1145, 1157, 1173, 1186, 1194, 1209, 1222, 1225, 1247, 1270, 1285, 1293, 1302, 1328, 1336, 1339, 1358, 1359, 1382, 1388, 1402, 1403, 1414, 1419, 1429, 1440, 1463, 1473, 1476, 1480, 1482, 1491, 1496, 1497, 1504, 1505, 1509, 1513, 1520, 1526, 1623, 1654, 2978, 3005, 3008, 3016, 3018, 3022, 3037, 3049, 3059, 3072, 3073, 3076, 3080, 3085, 3115, 3118, 3120, 3138, 3142, 3144, 3260, 3506, 3592, 3666, 3703
Zero-point energy: 248.9 kcal/mol
Entropy at 298.15 K (vibrations below 60 cm^-1 counted as 60): 651.5 J/(mol K)
Rotational constants (GHz): 0.314, 0.283, 0.226

CO[C@H]1c2nc[nH]c2[C@](CSC)([C@@H](C)CO)CO[C@@H]1CN, C14H25N3O3S:

Frequencies (harmonic, cm-1): 29, 45, 52, 55, 92, 102, 115, 126, 131, 141, 162, 181, 186, 195, 203, 214, 225, 258, 261, 271, 283, 290, 309, 312, 350, 357, 366, 381, 417, 456, 502, 572, 581, 598, 620, 638, 667, 686, 712, 728, 740, 763, 788, 834, 844, 854, 886, 908, 927, 943, 948, 969, 981, 989, 997, 1021, 1024, 1046, 1079, 1104, 1115, 1124, 1128, 1141, 1149, 1150, 1165, 1182, 1189, 1197, 1207, 1224, 1235, 1247, 1268, 1276, 1290, 1313, 1329, 1333, 1350, 1360, 1365, 1372, 1377, 1397, 1405, 1409, 1421, 1433, 1444, 1462, 1471, 1477, 1478, 1484, 1490, 1495, 1501, 1504, 1509, 1512, 1513, 1518, 1525, 1597, 1653, 2988, 3002, 3007, 3019, 3023, 3024, 3029, 3044, 3046, 3048, 3081, 3084, 3088, 3098, 3113, 3117, 3132, 3136, 3143, 3150, 3256, 3512, 3550, 3598, 3720
Zero-point energy: 249.2 kcal/mol
Entropy at 298.15 K (vibrations below 60 cm^-1 counted as 60): 645.4 J/(mol K)
Rotational constants (GHz): 0.399, 0.221, 0.184

CO[C@H]1c2nc[nH]c2N[C@H]2OCCCS[C@@H]21, C10H15N3O2S:

Frequencies (harmonic, cm-1): 45, 78, 93, 129, 150, 164, 202, 232, 248, 272, 295, 318, 324, 355, 364, 383, 448, 473, 503, 509, 543, 636, 660, 684, 700, 758, 778, 797, 829, 850, 860, 905, 923, 951, 969, 1004, 1038, 1072, 1079, 1090, 1095, 1123, 1146, 1170, 1181, 1190, 1222, 1225, 1238, 1247, 1257, 1272, 1300, 1314, 1329, 1342, 1358, 1377, 1383, 1395, 1402, 1413, 1452, 1466, 1472, 1479, 1497, 1510, 1519, 1526, 1550, 1668, 2972, 3006, 3012, 3024, 3038, 3043, 3060, 3086, 3091, 3098, 3105, 3143, 3265, 3520, 3676
Zero-point energy: 161.5 kcal/mol
Entropy at 298.15 K (vibrations below 60 cm^-1 counted as 60): 490.9 J/(mol K)
Rotational constants (GHz): 0.806, 0.394, 0.282

CO[C@H]1c2nc[nH]c2N[C@@H]2OCCCS[C@H]12, C10H15N3O2S:

Frequencies (harmonic, cm-1): 49, 78, 99, 107, 128, 163, 194, 220, 241, 265, 273, 309, 343, 352, 372, 419, 465, 488, 498, 524, 612, 648, 658, 682, 696, 760, 774, 804, 818, 852, 863, 873, 936, 948, 961, 1004, 1008, 1061, 1075, 1082, 1096, 1132, 1157, 1162, 1182, 1188, 1218, 1223, 1243, 1251, 1261, 1282, 1291, 1320, 1331, 1348, 1359, 1368, 1387, 1398, 1407, 1410, 1463, 1466, 1472, 1480, 1494, 1499, 1517, 1518, 1543, 1665, 3011, 3018, 3020, 3024, 3032, 3040, 3085, 3086, 3089, 3095, 3105, 3142, 3263, 3493, 3674
Zero-point energy: 161.6 kcal/mol
Entropy at 298.15 K (vibrations below 60 cm^-1 counted as 60): 492.7 J/(mol K)
Rotational constants (GHz): 0.833, 0.369, 0.330

CO[C@H]1c2nc[nH]c2N[C@@H]2OCCCS[C@@H]12, C10H15N3O2S:

Frequencies (harmonic, cm-1): 55, 80, 95, 125, 144, 184, 188, 224, 246, 267, 307, 310, 322, 338, 371, 398, 458, 461, 500, 540, 559, 663, 670, 687, 707, 750, 779, 791, 825, 847, 860, 893, 924, 941, 957, 1000, 1029, 1066, 1076, 1083, 1093, 1103, 1150, 1164, 1184, 1190, 1220, 1224, 1239, 1248, 1264, 1276, 1296, 1313, 1330, 1340, 1361, 1378, 1390, 1395, 1403, 1416, 1451, 1465, 1472, 1482, 1498, 1507, 1518, 1519, 1550, 1664, 3009, 3015, 3023, 3033, 3039, 3049, 3062, 3081, 3086, 3095, 3102, 3144, 3264, 3526, 3675
Zero-point energy: 161.6 kcal/mol
Entropy at 298.15 K (vibrations below 60 cm^-1 counted as 60): 490.6 J/(mol K)
Rotational constants (GHz): 0.827, 0.387, 0.294